## Calculated conformers (isolated molecules, atoms numbered as in the SMILES, hydrogens last, ±0.1 kcal/mol)

### CN(c1ccccc1)[C@@H]1CCSCN1

conformer: shape | energy above the lowest (kcal/mol)
1: C1-N2-C3-C4 171°; C1-N2-C9-C10 55°; N2 on C9 equatorial | 0.00
2: C1-N2-C3-C4 125°; C1-N2-C9-C10 68°; N2 on C9 equatorial | 0.05
3: C1-N2-C3-C4 -116°; C1-N2-C9-C10 -175°; N2 on C9 equatorial | 0.05
4: C1-N2-C3-C4 2°; C1-N2-C9-C10 -98°; N2 on C9 equatorial | 1.28
5: C1-N2-C3-C4 11°; C1-N2-C9-C10 78°; N2 on C9 equatorial | 1.29

### CN(c1ccccc1)[C@@H]1CCc2cnnnc2C1

1: C1-N2-C3-C4 -5°; C1-N2-C9-C10 49° | 0.00
2: C1-N2-C3-C4 8°; C1-N2-C9-C10 61° | 0.21
3: C1-N2-C3-C4 -153°; C1-N2-C9-C10 71° | 0.94
4: C1-N2-C3-C4 72°; C1-N2-C9-C10 176° | 1.30
5: C1-N2-C3-C4 147°; C1-N2-C9-C10 -161° | 1.36

### CN(c1ccccc1)[C@@H]1CCc2nccnc2N1

1: C1-N2-C3-C4 168°; C1-N2-C9-C10 51° | 0.00
2: C1-N2-C3-C4 14°; C1-N2-C9-C10 57° | 0.42
3: C1-N2-C3-C4 28°; C1-N2-C9-C10 64° | 0.72
4: C1-N2-C3-C4 85°; C1-N2-C9-C10 175° | 1.50
5: C1-N2-C3-C4 5°; C1-N2-C9-C10 -98° | 1.57

### CN(c1ccccc1)[C@@H]1CO1

1: C1-N2-C3-C4 122°; C1-N2-C9-C10 16° | 0.00
2: C1-N2-C3-C4 -170°; C1-N2-C9-C10 -63° | 0.01
3: C1-N2-C3-C4 -19°; C1-N2-C9-C10 127° | 0.09

### CN(c1ccccc1)[C@@H]1CS[C@@]2(S(C)(=O)=O)CCSCC[C@@H]12

1: C1-N2-C3-C4 9°; C1-N2-C9-C10 77°; S11-C12-S13-C14 -48° | 0.00
2: C1-N2-C3-C4 172°; C1-N2-C9-C10 49°; S11-C12-S13-C14 59° | 0.26
3: C1-N2-C3-C4 7°; C1-N2-C9-C10 72°; S11-C12-S13-C14 62° | 0.79
4: C1-N2-C3-C4 13°; C1-N2-C9-C10 70°; S11-C12-S13-C14 46° | 1.08
5: C1-N2-C3-C4 -169°; C1-N2-C9-C10 73°; S11-C12-S13-C14 -44° | 1.10

### CN(c1ccccc1)[C@@H]1CS[C@@]2(S(C)(=O)=O)CCSCC[C@H]12

1: C1-N2-C3-C4 -20°; C1-N2-C9-C10 47°; S11-C12-S13-C14 54° | 0.00
2: C1-N2-C3-C4 14°; C1-N2-C9-C10 -127°; S11-C12-S13-C14 56° | 5.02
3: C1-N2-C3-C4 89°; C1-N2-C9-C10 -23°; S11-C12-S13-C14 -51° | 5.55